# Reaction enthalpies from bond strengths (calculated, gas phase, 298.15 K, bond dissociation enthalpies in kcal/mol, ±0.5 kcal/mol)

OCc1ccc(F)o1 + F -> FF + OCc1ccco1
Broken: F-C in OCc1ccc(F)o1 130.6, F-H in F 136.3
Formed: F-F in FF 38.3, C-H in OCc1ccco1 119.8
ΔH = 266.9 - 158.1 = 108.8 kcal/mol

CCC(=O)NCC(C)(C)C + N -> CC(N)C(=O)NCC(C)(C)C + [H][H]
Broken: C-H in CCC(=O)NCC(C)(C)C 93.5, N-H in N 107.2
Formed: C-N in CC(N)C(=O)NCC(C)(C)C 82.7, H-H in [H][H] 104.1
ΔH = 200.7 - 186.8 = 13.9 kcal/mol

CN(C)c1nc(S(C)(=O)=O)co1 + Br -> CS(=O)(=O)c1coc(Br)n1 + CNC
Broken: C-N in CN(C)c1nc(S(C)(=O)=O)co1 110.6, Br-H in Br 87.2
Formed: C-Br in CS(=O)(=O)c1coc(Br)n1 82.0, N-H in CNC 93.8
ΔH = 197.8 - 175.8 = 22.0 kcal/mol

N#CCOCC(N)=O + Br -> NC(=O)COCBr + C#N
Broken: C-C in N#CCOCC(N)=O 113.1, Br-H in Br 87.2
Formed: C-Br in NC(=O)COCBr 68.9, C-H in C#N 126.3
ΔH = 200.3 - 195.2 = 5.1 kcal/mol